Computed conformers (gas phase, atoms numbered as in the SMILES, hydrogens last, ±0.4 kJ/mol)

C#C[C@@]1(C(C)(C)C)C[C@H](C[C@@H]2CCC[C@@H]2NC(C)=O)C[C@H](OC)C1

conformer: shape | relative energy (kJ/mol)
1: C2-C3-C4-C5 175°; C8-C9-C10-C11 62°; C9-C10-C11-C12 169°; C14-C15-N16-C17 96°; C15-N16-C17-C18 180°; C2 on C3 axial; C4 on C3 equatorial; C10 on C9 equatorial; O22 on C21 equatorial | 0.00
2: C2-C3-C4-C5 68°; C8-C9-C10-C11 -77°; C9-C10-C11-C12 -173°; C14-C15-N16-C17 106°; C15-N16-C17-C18 178°; C2 on C3 axial; C4 on C3 equatorial; C10 on C9 equatorial; O22 on C21 equatorial | 2.99
3: C2-C3-C4-C5 -60°; C8-C9-C10-C11 176°; C9-C10-C11-C12 -59°; C14-C15-N16-C17 151°; C15-N16-C17-C18 -180°; C2 on C3 axial; C4 on C3 equatorial; C10 on C9 equatorial; O22 on C21 equatorial | 4.13
4: C2-C3-C4-C5 175°; C8-C9-C10-C11 -56°; C9-C10-C11-C12 -153°; C14-C15-N16-C17 131°; C15-N16-C17-C18 179°; C2 on C3 axial; C4 on C3 equatorial; C10 on C9 equatorial; O22 on C21 equatorial | 6.47
5: C2-C3-C4-C5 -63°; C8-C9-C10-C11 178°; C9-C10-C11-C12 -58°; C14-C15-N16-C17 83°; C15-N16-C17-C18 -180°; C2 on C3 axial; C4 on C3 equatorial; C10 on C9 equatorial; O22 on C21 equatorial | 7.02

C#C[C@@]1(C(C)(C)C)CCCN1

1: C2-C3-C4-C5 -62° | 0.00
2: C2-C3-C4-C5 -173° | 8.56

C#C[C@@]1(C(C)(C)C)Nc2nccnc2CC[C@H]1C(=O)O

1: C2-C3-C4-C5 64°; C16-C17-C18-O19 -116°; C17-C18-O20-H39 -177° | 0.00
2: C2-C3-C4-C5 -56°; C16-C17-C18-O19 62°; C17-C18-O20-H39 175° | 1.00
3: C2-C3-C4-C5 171°; C16-C17-C18-O19 76°; C17-C18-O20-H39 175° | 3.13
4: C2-C3-C4-C5 173°; C16-C17-C18-O19 -111°; C17-C18-O20-H39 -176° | 7.55

C#C[C@@]1([C@@](C)(NS(=O)(=O)c2nc[nH]n2)c2nnno2)CCNC1

1: C2-C3-C4-C5 64°; C3-C4-N6-S7 -163°; C4-N6-S7-O8 52°; N6-S7-C10-N11 -93°; C3-C4-C15-N16 -82° | 0.00
2: C2-C3-C4-C5 -174°; C3-C4-N6-S7 -174°; C4-N6-S7-O8 -158°; N6-S7-C10-N11 35°; C3-C4-C15-N16 92° | 2.81
3: C2-C3-C4-C5 -174°; C3-C4-N6-S7 -177°; C4-N6-S7-O8 -16°; N6-S7-C10-N11 -173°; C3-C4-C15-N16 92° | 3.76
4: C2-C3-C4-C5 -52°; C3-C4-N6-S7 -177°; C4-N6-S7-O8 -34°; N6-S7-C10-N11 48°; C3-C4-C15-N16 -66° | 7.12
5: C2-C3-C4-C5 -49°; C3-C4-N6-S7 -157°; C4-N6-S7-O8 -167°; N6-S7-C10-N11 116°; C3-C4-C15-N16 -51° | 9.61